One bond to hydrogen stretched or pressed: calculated positions (Å) and forces (eV/Å, ±0.009); atoms in the order of the SMILES, hydrogens last

| molecule | bond | relaxed length (Å) | length (Å) | force on H, away from its neighbour (eV/Å) | energy above the relaxed shape (eV) |
| --- | --- | --- | --- | --- | --- |
| COC(=O)[C@H]1CCC=C1Oc1ccccc1 | C13–H27 | 1.081 | 0.950 | 6.750 | 0.387 |
| C=C[C@H](N/C=C\C=O)C(=O)O | C1–H13 | 1.081 | 0.952 | 6.706 | 0.384 |
| CCCOO | O5–H13 | 0.962 | 0.886 | 5.149 | 0.182 |

## COC(=O)[C@H]1CCC=C1Oc1ccccc1

Positions:
C1 -2.991 -3.332 0.542
O2 -1.684 -2.972 1.004
C3 -1.102 -1.982 0.308
O4 -1.627 -1.427 -0.625
C5 0.295 -1.707 0.819
C6 1.339 -2.580 0.087
C7 1.879 -1.698 -1.056
C8 1.587 -0.300 -0.583
C9 0.725 -0.326 0.433
O10 0.139 0.692 1.120
C11 0.172 1.935 0.513
C12 -0.548 2.149 -0.658
C13 -0.552 3.420 -1.218
C14 0.151 4.460 -0.614
C15 0.862 4.227 0.557
C16 0.877 2.956 1.127
H17 -2.944 -3.690 -0.483
H18 -3.657 -2.474 0.589
H19 -3.329 -4.117 1.207
H20 0.302 -1.870 1.896
H21 0.925 -3.526 -0.257
H22 2.145 -2.804 0.786
H23 1.358 -1.902 -1.995
H24 2.940 -1.876 -1.230
H25 1.965 0.592 -1.058
H26 -1.086 1.324 -1.103
H27 -1.044 3.579 -2.015
H28 0.141 5.447 -1.053
H29 1.406 5.031 1.031
H30 1.421 2.751 2.038

Forces:
C1 0.020 0.013 -0.022
O2 -0.020 0.005 -0.009
C3 -0.021 0.016 -0.016
O4 0.007 -0.021 0.020
C5 0.012 0.019 -0.013
C6 0.033 0.005 0.016
C7 -0.020 -0.014 -0.007
C8 0.020 -0.014 -0.020
C9 -0.023 -0.005 0.029
O10 0.010 -0.036 0.014
C11 -0.042 -0.011 -0.067
C12 0.111 0.033 0.149
C13 3.367 -1.121 5.465
C14 0.076 -0.052 0.133
C15 -0.026 0.000 -0.029
C16 0.017 0.047 0.011
H17 0.000 0.007 0.006
H18 0.005 0.003 0.001
H19 -0.006 -0.021 0.018
H20 0.002 -0.005 0.003
H21 -0.005 -0.005 -0.002
H22 -0.018 0.003 -0.016
H23 0.009 0.009 0.010
H24 -0.003 0.006 0.001
H25 -0.003 0.004 0.003
H26 -0.018 -0.014 -0.019
H27 -3.496 1.132 -5.662
H28 -0.004 0.006 -0.012
H29 0.018 0.013 0.017
H30 -0.004 -0.002 -0.004

## C=C[C@H](N/C=C\C=O)C(=O)O

Positions:
C1 -1.724 0.727 -1.429
C2 -1.473 1.395 -0.307
C3 -0.355 1.040 0.652
N4 0.425 -0.093 0.244
C5 1.560 0.039 -0.461
C6 2.227 -0.995 -1.056
C7 1.709 -2.331 -1.028
O8 0.665 -2.666 -0.464
C9 -0.980 0.850 2.025
O10 -1.349 1.764 2.713
O11 -1.125 -0.440 2.352
H12 -2.536 1.024 -2.074
H13 -1.200 -0.023 -1.692
H14 -2.078 2.243 -0.011
H15 0.306 1.903 0.750
H16 0.039 -1.033 0.280
H17 1.945 1.049 -0.532
H18 3.151 -0.795 -1.572
H19 2.296 -3.094 -1.561
H20 -1.573 -0.463 3.208

Forces:
C1 -3.547 5.102 1.807
C2 -0.078 0.101 0.028
C3 -0.029 -0.005 -0.033
N4 0.013 -0.005 -0.048
C5 -0.034 -0.023 0.015
C6 -0.008 0.031 0.014
C7 -0.009 -0.031 0.001
O8 0.010 0.005 0.001
C9 -0.006 0.051 0.037
O10 0.009 -0.030 -0.018
O11 -0.015 -0.017 0.014
H12 -0.037 0.072 0.041
H13 3.692 -5.280 -1.859
H14 0.006 0.013 0.025
H15 0.000 0.008 0.006
H16 0.011 0.004 -0.003
H17 0.004 -0.001 -0.002
H18 0.005 -0.005 -0.006
H19 0.003 0.003 -0.003
H20 0.011 0.004 -0.016

## CCCOO

Positions:
C1 1.002 -1.180 0.479
C2 -0.128 -0.723 -0.431
C3 -0.085 0.765 -0.713
O4 -0.163 1.559 0.463
O5 -1.488 1.329 1.018
H6 0.956 -0.662 1.435
H7 0.942 -2.250 0.669
H8 1.975 -0.973 0.032
H9 -1.093 -0.966 0.012
H10 -0.080 -1.241 -1.392
H11 0.879 1.055 -1.134
H12 -0.878 1.061 -1.403
H13 -1.812 2.152 0.969

Forces:
C1 -0.012 -0.009 0.025
C2 0.015 0.005 0.016
C3 -0.039 -0.005 -0.021
O4 -0.043 -0.014 0.018
O5 1.921 -4.777 0.272
H6 0.000 -0.005 -0.020
H7 0.002 0.009 -0.002
H8 -0.002 0.008 -0.007
H9 -0.002 0.001 -0.008
H10 0.006 -0.005 0.001
H11 0.014 0.005 0.003
H12 0.012 0.001 0.004
H13 -1.873 4.788 -0.280